Bonds broken and formed, computed (isolated molecules, 298.15 K, bond dissociation enthalpies in kcal/mol, ±0.5 kcal/mol)

O=C(CO)OCCO + chlorine (ClCl) → O=C(OCCO)C(O)Cl + hydrogen chloride (Cl): ΔH -30.6 kcal/mol
  broken: C-H in O=C(CO)OCCO 84.3, Cl-Cl in chlorine (ClCl) 57.8
  formed: C-Cl in O=C(OCCO)C(O)Cl 69.7, H-Cl in hydrogen chloride (Cl) 103.0

O=C(CO)OCCl + hydrogen ([H][H]) → COC(=O)CO + hydrogen chloride (Cl): ΔH -16.6 kcal/mol
  broken: C-Cl in O=C(CO)OCCl 82.3, H-H in hydrogen ([H][H]) 104.1
  formed: C-H in COC(=O)CO 100.0, Cl-H in hydrogen chloride (Cl) 103.0

O=C(CO)OCS + water (O) → OOCS + O=CCO: ΔH 83.0 kcal/mol
  broken: O-C in O=C(CO)OCS 100.6, O-H in water (O) 118.6
  formed: O-O in OOCS 44.7, C-H in O=CCO 91.5

O=C(COO)OCCl + ammonia (N) → NCl + COC(=O)COO: ΔH 26.6 kcal/mol
  broken: Cl-C in O=C(COO)OCCl 80.7, N-H in ammonia (N) 107.2
  formed: Cl-N in NCl 61.3, C-H in COC(=O)COO 100.0

O=C(CS)OCBr + methane (C) → CC(Br)OC(=O)CS + hydrogen ([H][H]): ΔH 7.4 kcal/mol
  broken: C-H in O=C(CS)OCBr 99.6, C-H in methane (C) 104.7
  formed: C-C in CC(Br)OC(=O)CS 92.8, H-H in hydrogen ([H][H]) 104.1

O=C(CS)OCCl + hydrogen chloride (Cl) → O=C(OCCl)C(S)Cl + hydrogen ([H][H]): ΔH 19.6 kcal/mol
  broken: C-H in O=C(CS)OCCl 85.2, Cl-H in hydrogen chloride (Cl) 103.0
  formed: C-Cl in O=C(OCCl)C(S)Cl 64.5, H-H in hydrogen ([H][H]) 104.1